# Acidities, calculated (gas phase, 298.15 K, from a machine-learned potential, ±0.02 eV)

## NC(=O)COC(=O)C(O)C(N)=O

| ion formed | atom | deprotonation enthalpy (eV) |
| --- | --- | --- |
| [NH-]C(=O)C(O)C(=O)OCC(N)=O | N | 14.496 |
| NC(=O)COC(=O)[C-](O)C(N)=O | C | 14.629 |
| [NH-]C(=O)COC(=O)C(O)C(N)=O | N | 14.817 |
| NC(=O)COC(=O)C([O-])C(N)=O | O | 14.958 |
| NC(=O)[CH-]OC(=O)C(O)C(N)=O | C | 15.870 |

## CC(=O)Nc1ccc(CN)o1

| ion formed | atom | deprotonation enthalpy (eV) |
| --- | --- | --- |
| CC(=O)[N-]c1ccc(CN)o1 | N | 14.832 |
| [CH2-]C(=O)Nc1ccc(CN)o1 | C | 15.859 |
| CC(=O)Nc1ccc(C[NH-])o1 | N | 16.927 |